## Reaction enthalpies from bond strengths (calculated, gas phase, 298.15 K, bond dissociation enthalpies in kJ/mol, ±2 kJ/mol)

COC1(O)CNC(B(O)O)NC1 + Cl → COC1(O)CNC(B(O)O)NC1Cl + [H][H]
Broken: C-H in COC1(O)CNC(B(O)O)NC1 388.3, Cl-H in Cl 431.1
Formed: C-Cl in COC1(O)CNC(B(O)O)NC1Cl 323.1, H-H in [H][H] 435.4
ΔH = 819.4 - 758.5 = 60.9 kJ/mol

COC1(P(C)C)CC1Cl + ClCl → Cl + COC1(P(C)C)C(Cl)C1Cl
Broken: H-C in COC1(P(C)C)CC1Cl 444.7, Cl-Cl in ClCl 242.0
Formed: H-Cl in Cl 431.1, C-Cl in COC1(P(C)C)C(Cl)C1Cl 363.2
ΔH = 686.7 - 794.3 = -107.6 kJ/mol